# Reaction enthalpies from bond strengths (calculated, gas phase, 298.15 K, bond dissociation enthalpies in kcal/mol, from a machine-learned potential, ±0.6 kcal/mol)

COc1ccc(CC(=C=O)C(=O)O)cc1 + Cl -> COc1ccc(CC(=C=O)C(=O)O)cc1Cl + [H][H]: ΔH 16.5 kcal/mol
  broken: C-H in COc1ccc(CC(=C=O)C(=O)O)cc1 112.6, Cl-H in Cl 103.0
  formed: C-Cl in COc1ccc(CC(=C=O)C(=O)O)cc1Cl 95.0, H-H in [H][H] 104.1